A relaxed molecule: calculated positions (Å); atoms in the order of the SMILES, hydrogens last

**CC(=O)N[C@H](O)C(=O)Cc1ccccc1**

Double bonds: C2=O3, C7=O8
Aromatic bonds: C10:C11, C10:C15, C11:C12, C12:C13, C13:C14, C14:C15

atom x y z
C1 -0.85 4.14 2.04
C2 -0.13 2.88 1.67
O3 0.69 2.34 2.42
N4 -0.41 2.34 0.46
C5 0.23 1.13 0.07
O6 1.63 1.23 0.05
C7 -0.22 0.77 -1.35
O8 -1.13 1.37 -1.87
C9 0.51 -0.37 -2.01
C10 0.29 -1.66 -1.25
C11 1.24 -2.12 -0.34
C12 1.01 -3.28 0.39
C13 -0.17 -3.99 0.21
C14 -1.12 -3.54 -0.70
C15 -0.89 -2.38 -1.42
H16 -1.51 4.50 1.26
H17 -1.43 3.96 2.95
H18 -0.11 4.91 2.27
H19 -1.04 2.77 -0.19
H20 -0.07 0.32 0.75
H21 1.87 1.46 0.96
H22 0.13 -0.45 -3.03
H23 1.57 -0.13 -2.04
H24 2.15 -1.55 -0.19
H25 1.75 -3.63 1.10
H26 -0.35 -4.90 0.77
H27 -2.03 -4.09 -0.85
H28 -1.63 -2.02 -2.13